# Computed geometry and vibrations of OC[C@H]1O[C@H]1CO, C4H8O3 (gas phase, Å, at the energy minimum)

Frequencies (harmonic, cm-1): 84, 146, 217, 239, 310, 403, 479, 536, 645, 730, 775, 785, 928, 976, 979, 1060, 1070, 1121, 1154, 1164, 1240, 1250, 1302, 1370, 1390, 1412, 1442, 1459, 1497, 1506, 1515, 3030, 3033, 3105, 3108, 3120, 3139, 3754, 3788
Zero-point energy: 79.0 kcal/mol
Entropy at 298.15 K (vibrations below 60 cm^-1 counted as 60): 347.3 J/(mol K)
Rotational constants (GHz): 3.395, 2.761, 1.890

15
OC[C@H]1O[C@H]1CO
H -1.3891 0.4433 1.7359
H 0.7141 1.6611 1.8399
O 1.5431 0.8947 0.1112
O -0.0202 -1.1017 1.2545
H 0.5987 0.6840 -1.6031
H -0.8120 -1.6928 -1.8797
C -0.2068 -1.0174 -1.2786
C -0.8515 -0.8857 0.0886
H 1.8193 0.0502 0.4832
H -1.8156 -1.3717 0.1906
C -0.5902 0.1919 1.0445
H -0.0509 2.1294 0.3173
C 0.4090 1.3013 0.8537
H 0.7771 -1.4762 -1.1534
O -0.1250 0.1895 -2.0047